Conformers of Cc1n[nH]c(CC(=O)NCCO)n1 (computed, isolated molecules, atoms numbered as in the SMILES, hydrogens last, ±0.4 kJ/mol):

conformer  shape                                                                                                                                                             relative energy (kJ/mol)
1          N4-C5-C6-C7 -128°; C5-C6-C7-O8 92°; C6-C7-N9-C10 157°; C7-N9-C10-C11 -76°; N9-C10-C11-O12 -56°; hydrogen bond O12-H···N13 1.99 Å                                  0.0
2          N4-C5-C6-C7 138°; C5-C6-C7-O8 -154°; C6-C7-N9-C10 172°; C7-N9-C10-C11 68°; N9-C10-C11-O12 -84°; hydrogen bond N9-H···N13 2.00 Å; hydrogen bond O12-H···O8 1.86 Å  3.0
3          N4-C5-C6-C7 -16°; C5-C6-C7-O8 108°; C6-C7-N9-C10 165°; C7-N9-C10-C11 -79°; N9-C10-C11-O12 50°; hydrogen bond N4-H···O12 1.96 Å; hydrogen bond O12-H···O8 2.14 Å   3.6
4          N4-C5-C6-C7 -31°; C5-C6-C7-O8 44°; C6-C7-N9-C10 178°; C7-N9-C10-C11 -104°; N9-C10-C11-O12 -61°; hydrogen bond N4-H···O8 2.15 Å                                    5.6
5          N4-C5-C6-C7 32°; C5-C6-C7-O8 -44°; C6-C7-N9-C10 -178°; C7-N9-C10-C11 99°; N9-C10-C11-O12 61°; hydrogen bond N4-H···O8 2.15 Å                                      5.7